Calculated tautomers (isolated molecules, 298.15 K, machine-learned potential, ±2 kJ/mol):

tautomer A: tautomer B, ΔH (A to B) (kJ/mol), ΔG (A to B) (kJ/mol), B at equilibrium (%)
CCc1cccc(NC(O)=CN(C)C)c1: CCc1cccc(NC(=O)CN(C)C)c1, -96, -95, >99
CCc1cccc(N=C(O)CN(C)C)c1: CCc1cccc(NC(=O)CN(C)C)c1, -56, -56, >99
CN=C1CC(C=O)=CC=C1C(=N)O: CNc1cc(C=O)ccc1C(N)=O, -139, -140, >99
CN=C1CC(C=O)=CC=C1C(N)=O: CNc1cc(C=O)ccc1C(N)=O, -94, -94, >99
CN=C1C=C(C=O)C=CC1C(=N)O: CNc1cc(C=O)ccc1C(N)=O, -172, -172, >99
C=CCC(=CC(C)=O)NO: C=CCC(CC(C)=O)=NO, -30, -29, >99
C=C(O)C=C(C=CC)NO: C=CCC(CC(C)=O)=NO, -84, -85, >99
CC=CC(CC(C)=O)=NO: C=CCC(CC(C)=O)=NO, 23, 23, <1
C=CC=C(CC(=C)O)NO: C=CCC(CC(C)=O)=NO, -89, -91, >99
O=NCC(F)(F)F: ON=CC(F)(F)F, -53, -52, >99